**Calculated proton affinities of OOC1CC(F)CO1 (isolated molecules, 298.15 K, ±1.9 kJ/mol)**

ion formed	atom	proton affinity (kJ/mol)
OOC1CC(F)C[OH+]1	O	795.0
[OH2+]OC1CC(F)CO1	O	757.2